Molecules relaxed and distorted, computed positions (Å). Atoms in the order of the SMILES, hydrogens last

CC#CN(CF)C(=O)O:

Relaxed:
C1: at (-1.818, -1.636, -1.817)
C2: at (-0.912, -0.898, -0.943)
C3: at (-0.185, -0.272, -0.216)
N4: at (0.692, 0.399, 0.576)
C5: at (2.077, 0.411, 0.220)
F6: at (2.312, 1.326, -0.784)
C7: at (0.278, 1.216, 1.612)
O8: at (1.023, 1.867, 2.296)
O9: at (-1.053, 1.171, 1.766)
H10: at (-1.890, -2.679, -1.519)
H11: at (-2.813, -1.198, -1.780)
H12: at (-1.471, -1.595, -2.848)
H13: at (2.351, -0.568, -0.159)
H14: at (2.654, 0.705, 1.088)
H15: at (-1.245, 1.753, 2.509)

129.1 kcal/mol higher:
C1: at (-1.582, -1.609, -1.670)
C2: at (-0.986, -0.947, -0.791)
C3: at (-0.182, -0.332, -0.165)
N4: at (0.746, 0.448, 0.468)
C5: at (2.158, 0.519, 0.301)
F6: at (2.361, 1.427, -0.761)
C7: at (0.319, 1.182, 1.492)
O8: at (1.081, 1.960, 2.236)
O9: at (-1.015, 1.124, 1.950)
H10: at (-1.745, -2.719, -1.524)
H11: at (-2.826, -1.302, -1.833)
H12: at (-1.432, -1.506, -2.805)
H13: at (2.367, -0.321, -0.257)
H14: at (2.653, 0.519, 1.281)
H15: at (-1.267, 1.724, 2.315)

C[Si](C)(C)C/C=C\C(N)=O:

Relaxed:
C1: at (0.197, -2.703, 0.382)
Si2: at (0.862, -0.959, 0.507)
C3: at (2.314, -0.913, 1.680)
C4: at (1.366, -0.354, -1.180)
C5: at (-0.488, 0.157, 1.228)
C6: at (-1.690, 0.204, 0.362)
C7: at (-1.992, 1.097, -0.595)
C8: at (-1.167, 2.276, -0.939)
N9: at (-1.723, 3.089, -1.886)
O10: at (-0.070, 2.520, -0.462)
H11: at (-0.657, -2.752, -0.294)
H12: at (0.959, -3.384, 0.000)
H13: at (-0.123, -3.078, 1.356)
H14: at (2.693, 0.104, 1.788)
H15: at (3.131, -1.537, 1.314)
H16: at (2.037, -1.276, 2.671)
H17: at (1.770, 0.657, -1.125)
H18: at (0.512, -0.330, -1.858)
H19: at (2.122, -1.011, -1.614)
H20: at (-0.051, 1.146, 1.354)
H21: at (-0.752, -0.253, 2.205)
H22: at (-2.398, -0.607, 0.494)
H23: at (-2.909, 0.964, -1.153)
H24: at (-1.255, 3.955, -2.081)
H25: at (-2.684, 2.990, -2.155)

52.0 kcal/mol higher:
C1: at (0.167, -2.762, 0.416)
Si2: at (0.898, -0.949, 0.513)
C3: at (2.291, -0.908, 1.677)
C4: at (1.365, -0.410, -1.163)
C5: at (-0.470, 0.186, 1.182)
C6: at (-1.704, 0.160, 0.376)
C7: at (-1.996, 1.136, -0.677)
C8: at (-1.198, 2.159, -0.973)
N9: at (-1.752, 3.012, -1.913)
O10: at (-0.074, 2.489, -0.458)
H11: at (-0.655, -2.775, -0.360)
H12: at (0.954, -3.325, -0.005)
H13: at (-0.152, -3.094, 1.342)
H14: at (2.720, 0.119, 1.867)
H15: at (3.081, -1.485, 1.354)
H16: at (2.038, -1.292, 2.684)
H17: at (1.711, 0.744, -1.105)
H18: at (0.491, -0.287, -1.819)
H19: at (2.091, -0.992, -1.503)
H20: at (0.018, 1.223, 1.412)
H21: at (-0.757, -0.281, 2.237)
H22: at (-2.349, -0.594, 0.432)
H23: at (-2.865, 0.955, -1.157)
H24: at (-1.261, 3.934, -2.110)
H25: at (-2.709, 2.966, -2.135)